## Electron affinities of radicals (computed, isolated molecules, 298.15 K, ±0.5 kcal/mol)

| radical | anion | electron affinity (kcal/mol) |
| --- | --- | --- |
| [C]#CCNS(=O)(=O)CC(=O)O | [C-]#CCNS(=O)(=O)CC(=O)O | 87.2 |
| C#CC[N]S(=O)(=O)CC(=O)O | C#CC[N-]S(=O)(=O)CC(=O)O | 91.5 |
| C#CCNS(=O)(=O)[CH]C(=O)O | C#CCNS(=O)(=O)[CH-]C(=O)O | 76.9 |
| C#CCNS(=O)(=O)CC([O])=O | C#CCNS(=O)(=O)CC(=O)[O-] | 102.5 |
| [O]C(=O)c1ccnc(C(=O)O)c1 | O=C([O-])c1ccnc(C(=O)O)c1 | 99.3 |
| [O]C(=O)c1cc(C(=O)O)ccn1 | O=C(O)c1ccnc(C(=O)[O-])c1 | 86.9 |
| [CH2]C(=O)NC1CCCC(Br)C1 | [CH2-]C(=O)NC1CCCC(Br)C1 | 40.5 |
| CC(=O)[N]C1CCCC(Br)C1 | CC(=O)[N-]C1CCCC(Br)C1 | 68.5 |
| C=CN1CC(OC)[CH]C1=O | C=CN1CC(OC)[CH-]C1=O | 51.3 |
| C=C[C](N)C(=O)OCCc1ccccc1 | C=C[C-](N)C(=O)OCCc1ccccc1 | 34.2 |
| C=CC([NH])C(=O)OCCc1ccccc1 | C=CC([NH-])C(=O)OCCc1ccccc1 | 37.2 |
| [O]CCNc1ccccc1 | [O-]CCNc1ccccc1 | 56.6 |
| OCC[N]c1ccccc1 | OCC[N-]c1ccccc1 | 45.4 |
| COCOC(=O)[C](N)NC(C)=O | COCOC(=O)[C-](N)NC(C)=O | 31.8 |
| COCOC(=O)C([NH])NC(C)=O | COCOC(=O)C([NH-])NC(C)=O | 44.2 |
| COCOC(=O)C(N)[N]C(C)=O | COCOC(=O)C(N)[N-]C(C)=O | 74.8 |
| [CH2]C(=O)NC(N)C(=O)OCOC | [CH2-]C(=O)NC(N)C(=O)OCOC | 48.4 |